Enthalpies of homolysis (calculated, gas phase, 298.15 K, some bonds left out, ±0.5 kcal/mol):

CSC(C=O)CC=O

bond	radicals formed	enthalpy of homolysis (kcal/mol)
C-H	[CH2]SC(C=O)CC=O + [H]	94.6
C-H	CSC([C]=O)CC=O + [H]	91.9
C-H	CSC([CH]C=O)C=O + [H]	91.9
C-H	CSC(C=O)C[C]=O + [H]	90.1
C-C	[CH2]C(C=O)SC + [CH]=O	83.0
C-H	CS[C](C=O)CC=O + [H]	82.6
C-C	CS[CH]CC=O + [CH]=O	77.4
C-S	[CH3] + O=CCC([S])C=O	75.0
C-C	CS[CH]C=O + [CH2]C=O	66.6
C-S	C[S] + O=C[CH]CC=O	65.1

Fc1nnnn1C#CS

bond	radicals formed	enthalpy of homolysis (kcal/mol)
C-F	[F] + SC#Cn1[c]nnn1	129.3
C-S	[C]#Cn1nnnc1F + [SH]	107.8
C-N	FC1=NN=N[N]1 + [C]#CS	107.5
S-H	Fc1nnnn1C#C[S] + [H]	75.0

CN(C)C1COC(=O)C1

bond	radicals formed	enthalpy of homolysis (kcal/mol)
C-H	CN(C)C1[CH]OC(=O)C1 + [H]	98.2
C-H	CN(C)C1[CH]C(=O)OC1 + [H]	96.9
C-H	[CH2]N(C)C1COC(=O)C1 + [H]	93.0
C-H	CN(C)[C]1COC(=O)C1 + [H]	91.5
C-N	[CH3] + C[N]C1COC(=O)C1	79.1
C-N	C[N]C + O=C1C[CH]CO1	78.8

CB(C)CCC(C)=O

bond	radicals formed	enthalpy of homolysis (kcal/mol)
C-B	[CH3] + C[B]CCC(C)=O	103.3
C-B	C[B]C + [CH2]CC(C)=O	101.1
C-H	[CH2]B(C)CCC(C)=O + [H]	97.1
C-H	CB(C)[CH]CC(C)=O + [H]	92.1
C-H	CB(C)C[CH]C(C)=O + [H]	89.0
C-C	CB(C)CC[C]=O + [CH3]	84.0
C-C	[CH2]CB(C)C + C[C]=O	80.0
C-C	[CH2]B(C)C + [CH2]C(C)=O	76.7

CC(C)CBC(=O)O

bond	radicals formed	enthalpy of homolysis (kcal/mol)
C-B	[CH2]C(C)C + [BH]C(=O)O	102.2
C-H	[CH2]C(C)CBC(=O)O + [H]	102.1
B-H	CC(C)C[B]C(=O)O + [H]	102.0
C-B	[BH]CC(C)C + O=[C]O	100.2
C-H	CC(C)[CH]BC(=O)O + [H]	89.8
C-O	CC(C)CB[C]=O + [OH]	81.8
C-C	C[CH]C + [CH2]BC(=O)O	79.6

C=CC=CC(=O)CO

bond	radicals formed	enthalpy of homolysis (kcal/mol)
C-C	[CH]=C + [CH]=CC(=O)CO	117.0
C-H	C=CC=[C]C(=O)CO + [H]	112.3
C-H	[CH]=CC=CC(=O)CO + [H]	112.2
O-H	C=CC=CC(=O)C[O] + [H]	108.3
C-H	C=C[C]=CC(=O)CO + [H]	101.9
C-C	[CH]=CC=C + O=[C]CO	100.6
C-H	C=[C]C=CC(=O)CO + [H]	97.5
C-O	[CH2]C(=O)C=CC=C + [OH]	90.1
C-C	C=CC=C[C]=O + [CH2]O	82.4
C-H	C=CC=CC(=O)[CH]O + [H]	79.7